## Bond strengths, computed (gas phase, 298.15 K, from a machine-learned potential, ±2 kJ/mol)

### NCc1ncc(O)cn1

bond: radicals formed; bond dissociation enthalpy (kJ/mol)
C-N: amino radical ([NH2]) + [CH2]c1ncc(O)cn1; 316
C-C: [CH2]N + Oc1cn[c]nc1; 400
C-O: NCc1nc[c]cn1 + hydroxyl radical ([OH]); 465
N-H: [NH]Cc1ncc(O)cn1 + hydrogen atom ([H]); 418
C-H: N[CH]c1ncc(O)cn1 + hydrogen atom ([H]); 322
C-H: NCc1n[c]c(O)cn1 + hydrogen atom ([H]); 439
O-H: NCc1ncc([O])cn1 + hydrogen atom ([H]); 370

### NCc1ncc([N+](=O)[O-])cn1

C-N: amino radical ([NH2]) + [CH2]c1ncc([N+](=O)[O-])cn1; 316
C-C: [CH2]N + O=[N+]([O-])c1cn[c]nc1; 404
N-H: [NH]Cc1ncc([N+](=O)[O-])cn1 + hydrogen atom ([H]); 420
C-H: N[CH]c1ncc([N+](=O)[O-])cn1 + hydrogen atom ([H]); 302
C-H: NCc1n[c]c([N+](=O)[O-])cn1 + hydrogen atom ([H]); 454
C-N: NCc1nc[c]cn1 + O=[N+][O-]; 299